**Electron affinities of radicals (computed, gas phase, 298.15 K, from a machine-learned potential, ±0.02 eV)**

radical,anion,electron affinity (eV)
[S]N1CCN(Cl)CC1,[S-]N1CCN(Cl)CC1,1.648
[S]N1CCN(S)CC1,[S-]N1CCN(S)CC1,1.561
[C]#CC1CN(F)CCO1,[C-]#CC1CN(F)CCO1,3.364
[C]#CN1CCOC(C)C1,[C-]#CN1CCOC(C)C1,2.083
[C]#CN1CCOC(F)C1,[C-]#CN1CCOC(F)C1,2.273
[C]#CN1CCOC(N)C1,[C-]#CN1CCOC(N)C1,2.116
C#CN1CCOC([NH])C1,C#CN1CCOC([NH-])C1,1.616
[C]#CN1CCOC(O)C1,[C-]#CN1CCOC(O)C1,2.550
C#CN1CCOC([O])C1,C#CN1CCOC([O-])C1,2.589
[C]#CN1CCOCC1,[C-]#CN1CCOCC1,2.106
C1COC(C2CC2)C[N]1,C1COC(C2CC2)C[N-]1,0.936
C1COCC[N]1,C1COCC[N-]1,0.917